**Calculated bond lengths and angles (gas phase, atoms numbered as in the SMILES, hydrogens last)**

**CN(C)CNS(=O)(=O)c1cccc(S)c1**

| bond | length (Å) |
| --- | --- |
| C1-N2 | 1.453 |
| N2-C3 | 1.456 |
| N2-C4 | 1.443 |
| C4-N5 | 1.457 |
| N5-S6 | 1.630 |
| S6=O7 | 1.425 |
| S6=O8 | 1.426 |
| S6-C9 | 1.767 |
| C9:C10 | 1.391 |
| C10:C11 | 1.389 |
| C11:C12 | 1.389 |
| C12:C13 | 1.396 |
| C13-S14 | 1.761 |
| C13:C15 | 1.394 |
| C15:C9 | 1.390 |

| angle | value (degrees) |
| --- | --- |
| C1-N2-C3 | 110.5 |
| C1-N2-C4 | 110.3 |
| C3-N2-C4 | 111.2 |
| N2-C4-N5 | 108.5 |
| C4-N5-S6 | 119.8 |
| N5-S6-O7 | 105.8 |
| N5-S6-O8 | 106.9 |
| N5-S6-C9 | 105.6 |
| O7-S6-O8 | 122.4 |
| O7-S6-C9 | 107.8 |
| O8-S6-C9 | 107.1 |
| S6-C9-C10 | 119.4 |
| S6-C9-C15 | 118.8 |
| C10-C9-C15 | 121.7 |

**CN(C)CNS(=O)(=O)c1cccc([N+](=O)[O-])c1**

| bond | length (Å) |
| --- | --- |
| C1-N2 | 1.452 |
| N2-C3 | 1.450 |
| N2-C4 | 1.447 |
| C4-N5 | 1.448 |
| N5-S6 | 1.625 |
| S6=O7 | 1.426 |
| S6=O8 | 1.424 |
| S6-C9 | 1.771 |
| C9:C10 | 1.391 |
| C10:C11 | 1.392 |
| C11:C12 | 1.388 |
| C12:C13 | 1.389 |
| C13-N14 | 1.470 |
| N14=O15 | 1.221 |
| N14-O16 | 1.222 |
| C13:C17 | 1.383 |
| C17:C9 | 1.390 |

| angle | value (degrees) |
| --- | --- |
| C1-N2-C3 | 111.2 |
| C1-N2-C4 | 110.3 |
| C3-N2-C4 | 112.0 |
| N2-C4-N5 | 113.7 |
| C4-N5-S6 | 121.9 |
| N5-S6-O7 | 105.9 |
| N5-S6-O8 | 106.4 |
| N5-S6-C9 | 107.3 |
| O7-S6-O8 | 122.9 |
| O7-S6-C9 | 106.2 |
| O8-S6-C9 | 107.4 |
| S6-C9-C10 | 119.2 |
| S6-C9-C17 | 119.4 |
| C10-C9-C17 | 121.3 |

**CN(C)c1cccc(S(=O)(=O)NCC(=O)O)c1**

| bond | length (Å) |
| --- | --- |
| C1-N2 | 1.447 |
| N2-C3 | 1.448 |
| N2-C4 | 1.379 |
| C4:C5 | 1.409 |
| C5:C6 | 1.386 |
| C6:C7 | 1.391 |
| C7:C8 | 1.389 |
| C8-S9 | 1.763 |
| S9=O10 | 1.425 |
| S9=O11 | 1.426 |
| S9-N12 | 1.646 |
| N12-C13 | 1.448 |
| C13-C14 | 1.512 |
| C14=O15 | 1.202 |
| C14-O16 | 1.342 |
| C8:C17 | 1.388 |
| C17:C4 | 1.404 |

| angle | value (degrees) |
| --- | --- |
| C1-N2-C3 | 117.1 |
| C1-N2-C4 | 118.3 |
| C3-N2-C4 | 118.1 |
| N2-C4-C5 | 121.3 |
| N2-C4-C17 | 121.0 |
| C5-C4-C17 | 117.6 |
| C4-C5-C6 | 121.2 |
| C5-C6-C7 | 121.2 |
| C6-C7-C8 | 117.5 |
| C7-C8-S9 | 119.1 |
| C7-C8-C17 | 122.6 |
| S9-C8-C17 | 118.2 |
| C8-S9-O10 | 108.8 |
| C8-S9-O11 | 107.5 |

**CN(C)c1cccc(S(=O)(=O)NCC(C)(C)C)c1**

| bond | length (Å) |
| --- | --- |
| C1-N2 | 1.450 |
| N2-C3 | 1.448 |
| N2-C4 | 1.384 |
| C4:C5 | 1.406 |
| C5:C6 | 1.389 |
| C6:C7 | 1.388 |
| C7:C8 | 1.391 |
| C8-S9 | 1.766 |
| S9=O10 | 1.426 |
| S9=O11 | 1.427 |
| S9-N12 | 1.635 |
| N12-C13 | 1.462 |
| C13-C14 | 1.531 |
| C14-C15 | 1.527 |
| C14-C16 | 1.526 |
| C14-C17 | 1.525 |
| C8:C18 | 1.387 |
| C18:C4 | 1.406 |

| angle | value (degrees) |
| --- | --- |
| C1-N2-C3 | 116.1 |
| C1-N2-C4 | 117.7 |
| C3-N2-C4 | 117.8 |
| N2-C4-C5 | 121.6 |
| N2-C4-C18 | 120.8 |
| C5-C4-C18 | 117.6 |
| C4-C5-C6 | 121.1 |
| C5-C6-C7 | 121.3 |
| C6-C7-C8 | 117.6 |
| C7-C8-S9 | 119.1 |
| C7-C8-C18 | 122.3 |
| S9-C8-C18 | 118.5 |
| C8-S9-O10 | 108.2 |
| C8-S9-O11 | 107.5 |

**CN(C)c1cccc(S(=O)(=O)NCN)c1**

| bond | length (Å) |
| --- | --- |
| C1-N2 | 1.449 |
| N2-C3 | 1.448 |
| N2-C4 | 1.381 |
| C4:C5 | 1.406 |
| C5:C6 | 1.389 |
| C6:C7 | 1.388 |
| C7:C8 | 1.391 |
| C8-S9 | 1.766 |
| S9=O10 | 1.430 |
| S9=O11 | 1.425 |
| S9-N12 | 1.634 |
| N12-C13 | 1.479 |
| C13-N14 | 1.435 |
| C8:C15 | 1.388 |
| C15:C4 | 1.407 |

| angle | value (degrees) |
| --- | --- |
| C1-N2-C3 | 116.7 |
| C1-N2-C4 | 118.0 |
| C3-N2-C4 | 118.1 |
| N2-C4-C5 | 121.5 |
| N2-C4-C15 | 120.9 |
| C5-C4-C15 | 117.6 |
| C4-C5-C6 | 121.1 |
| C5-C6-C7 | 121.3 |
| C6-C7-C8 | 117.5 |
| C7-C8-S9 | 119.0 |
| C7-C8-C15 | 122.4 |
| S9-C8-C15 | 118.6 |
| C8-S9-O10 | 107.3 |
| C8-S9-O11 | 108.1 |

**CN(C)c1cccc(S(=O)(=O)NCS(C)(=O)=O)c1**

| bond | length (Å) |
| --- | --- |
| C1-N2 | 1.448 |
| N2-C3 | 1.449 |
| N2-C4 | 1.379 |
| C4:C5 | 1.409 |
| C5:C6 | 1.387 |
| C6:C7 | 1.391 |
| C7:C8 | 1.389 |
| C8-S9 | 1.761 |
| S9=O10 | 1.426 |
| S9=O11 | 1.424 |
| S9-N12 | 1.645 |
| N12-C13 | 1.443 |
| C13-S14 | 1.785 |
| S14-C15 | 1.762 |
| S14=O16 | 1.435 |
| S14=O17 | 1.431 |
| C8:C18 | 1.389 |
| C18:C4 | 1.405 |

| angle | value (degrees) |
| --- | --- |
| C1-N2-C3 | 116.8 |
| C1-N2-C4 | 118.2 |
| C3-N2-C4 | 118.1 |
| N2-C4-C5 | 121.4 |
| N2-C4-C18 | 121.0 |
| C5-C4-C18 | 117.5 |
| C4-C5-C6 | 121.2 |
| C5-C6-C7 | 121.3 |
| C6-C7-C8 | 117.4 |
| C7-C8-S9 | 119.3 |
| C7-C8-C18 | 122.6 |
| S9-C8-C18 | 118.0 |
| C8-S9-O10 | 108.1 |
| C8-S9-O11 | 108.7 |